Calculated geometry (gas phase, Å, at the energy minimum):

COC(=O)CC(=O)OC(=O)Cc1ccco1, C10H10O6

26
COC(=O)CC(=O)OC(=O)Cc1ccco1 C10H10O6
C 0.2231 2.0861 -0.3477
C -0.7323 -1.6785 -1.6060
C 2.2041 1.1000 -1.2643
O 2.5109 1.8850 -2.0996
O 0.4483 -0.8697 -1.7103
C -0.9234 -1.1759 2.1174
O 1.4082 1.4120 -0.1649
C 2.6535 -0.3316 -1.1480
H -3.0507 -1.6138 2.1276
C -1.0601 0.8847 1.3964
C -2.2435 -0.9281 1.9429
H 0.2200 2.5486 1.7348
H -3.2216 0.9723 1.2143
H -1.4416 -1.2385 -2.2967
H -0.3653 -2.0351 2.4391
H -1.1147 -1.6480 -0.5888
C -0.4854 2.1952 0.9829
C -2.3333 0.4205 1.4660
H -1.2908 2.9145 0.8698
O -0.1847 -0.0815 1.7896
O -0.1948 2.4537 -1.4000
C 1.4840 -1.2743 -0.9678
H 3.3046 -0.4388 -0.2829
O 1.4884 -2.2565 -0.2760
H -0.5071 -2.7054 -1.8804
H 3.2044 -0.5969 -2.0474

Rotational constants (GHz): 0.752, 0.502, 0.376

COCC(=O)OC(=O)CC(=O)OC, C7H10O6

23
COCC(=O)OC(=O)CC(=O)OC C7H10O6
C -2.0491 0.9308 0.6190
O -0.0729 1.7917 -0.4743
H -2.8486 1.6489 0.7897
H 2.1488 0.4090 0.5723
H -2.5009 -0.0234 0.3574
C 1.8708 -0.6015 0.8725
H 1.3176 -3.1672 0.5400
H -0.8911 2.8156 -2.7246
O 2.4019 -1.4948 -0.0502
O -0.3734 -1.2620 0.2291
O -1.9172 1.3472 -1.6722
C -1.2052 1.7822 -2.8406
C 2.3475 -2.8371 0.3970
H 2.9013 -2.9525 1.3328
H -0.3329 1.1547 -2.9981
O -0.0591 0.2102 1.9275
H 2.8138 -3.4432 -0.3727
H -1.9067 1.6811 -3.6593
C -1.3091 0.7968 1.9266
O -1.7344 1.2049 2.9623
C -1.2105 1.4009 -0.5437
C 0.3607 -0.6230 0.9223
H 2.2488 -0.7694 1.8874

Rotational constants (GHz): 0.997, 0.586, 0.421

COCC(=O)OC(=O)CC(C)=O, C7H10O5

22
COCC(=O)OC(=O)CC(C)=O C7H10O5
H 0.9325 1.6963 0.4142
C 0.9532 0.9820 -2.9789
H 1.9029 -1.4448 1.2198
C 1.3469 0.8952 -1.5333
H 0.9036 -2.5646 2.1809
H -0.0367 0.5456 -3.1092
C -2.1047 0.1925 1.6385
C -0.7579 0.6236 -0.2426
O -1.5294 1.1116 0.7809
C 0.4056 1.5304 -0.5225
H 0.8956 2.0289 -3.2796
C 0.8966 -1.8145 1.3878
O 2.3562 0.3466 -1.1554
O -1.0468 -0.3688 -0.8482
H -1.5615 -1.8220 1.2632
H -1.4608 -1.3194 2.9653
C -1.2462 -1.0211 1.9380
H 0.5160 -2.2593 0.4651
O -3.1615 0.4136 2.1357
H 1.6778 0.4596 -3.5946
H 0.0131 2.4843 -0.8793
O 0.1054 -0.6955 1.7542

Rotational constants (GHz): 1.584, 0.643, 0.518

COCC(=O)OC(=O)CC1CCC1, C9H14O4

27
COCC(=O)OC(=O)CC1CCC1 C9H14O4
O 1.3339 -1.0306 1.6570
H -2.6163 -0.4936 -0.1355
C -1.5246 0.1676 -2.8025
H 0.3766 0.3589 -4.0231
C -0.2103 0.8456 -3.2484
C -1.1960 0.5977 -1.3562
O -0.5009 1.1714 1.3268
H -1.1118 -1.3419 -0.4120
H 0.8160 -0.1982 -1.6209
H 1.5223 -1.1857 3.7163
H 3.3592 -0.6287 1.8701
C -1.5370 -0.3518 -0.2336
H 0.8542 1.5601 -1.3676
H 2.7335 -0.8036 0.2176
H -1.4573 -0.9164 -2.9049
C -1.0228 0.1194 1.0920
C 2.5206 -0.4072 1.2056
C 0.9903 -0.6149 2.9530
H 2.3822 0.6751 1.1437
O -1.2898 -0.8070 2.0749
H -1.6111 1.5854 -1.1534
C 0.2802 0.7382 -1.7879
H -0.3795 1.8838 -3.5290
H -2.4601 0.5092 -3.2395
C -0.4889 -0.8237 3.1956
O -0.9588 -1.0584 4.2645
H 1.1964 0.4494 3.0976

Rotational constants (GHz): 1.492, 0.462, 0.386

COCC(=O)OC(=O)C[S@](C)=O, C6H10O5S

22
COCC(=O)OC(=O)C[S@](C)=O C6H10O5S
H 2.9135 0.5160 1.2962
O -3.0509 -1.6508 -1.1526
O -0.3575 2.1155 -0.1833
O -0.3527 0.7558 1.6188
H -0.7982 -1.2432 -2.9196
H 1.0214 -1.6075 1.3915
H 2.1074 1.6915 0.2346
H -0.0912 0.1188 -2.0048
C -1.0099 -0.4047 -2.2605
C 1.6524 -1.5165 0.5038
O 1.2581 1.4616 3.0014
H 1.3156 -2.2286 -0.2422
S -1.7269 -1.1126 -0.7776
H -2.6694 0.1907 0.9333
C 1.9727 0.7766 0.8065
C 0.9744 1.0695 1.9170
H -1.7406 0.2578 -2.7198
C -2.0956 0.4776 0.0555
C -0.8569 1.2205 0.4371
O 1.5435 -0.2239 -0.0745
H -2.6987 1.0636 -0.6330
H 2.6894 -1.7277 0.7723

Rotational constants (GHz): 1.382, 0.559, 0.494

COCC(=O)OC(=O)Cc1ccccc1, C11H12O4

27
COCC(=O)OC(=O)Cc1ccccc1 C11H12O4
C -2.5421 -0.1029 -1.8312
O 1.0212 -0.3844 1.8822
C 1.1038 -1.2144 -1.2045
H -0.5641 2.4677 1.7077
O 1.8529 1.7007 1.6429
H -1.9991 -0.9031 1.4177
H 0.3621 -0.7803 -1.8674
H 0.5876 -1.7458 -0.4000
C -1.2502 0.8591 0.4525
O 1.8836 -0.1446 -0.6971
H 3.5329 0.2258 0.4044
H -0.6413 2.5022 -0.7847
C 0.9069 0.9715 1.7058
C -2.5976 -0.8221 -0.6424
C 2.2328 -0.9854 1.5671
C -0.5411 1.3817 1.6775
H -1.0160 0.9914 2.5776
H 3.3831 -1.4624 -0.1329
H -3.0466 -0.4719 -2.7129
C -1.1933 1.5723 -0.7436
C -1.9540 -0.3422 0.4933
H -1.7911 1.6614 -2.7995
O 2.6871 -1.8109 2.2938
H -3.1459 -1.7524 -0.5962
C -1.8371 1.0957 -1.8797
C 2.8343 -0.5881 0.2263
H 1.7311 -1.9187 -1.7567

Rotational constants (GHz): 1.043, 0.449, 0.408